# Computed bond strengths (gas phase, 298.15 K, ±0.5 kcal/mol)

## COC(=O)c1ccc(C(N)=O)s1

bond: radicals formed; bond dissociation enthalpy (kcal/mol)
- C-H: COC(=O)c1[c]cc(C(N)=O)s1 + [H]; 117.0
- C-H: COC(=O)c1c[c]c(C(N)=O)s1 + [H]; 114.7
- C-C: CO[C]=O + NC(=O)c1cc[c]s1; 111.8
- N-H: COC(=O)c1ccc(C([NH])=O)s1 + [H]; 110.8
- C-C: COC(=O)c1cc[c]s1 + N[C]=O; 104.6
- C-O: C[O] + NC(=O)c1ccc([C]=O)s1; 99.7
- C-H: [CH2]OC(=O)c1ccc(C(N)=O)s1 + [H]; 99.5
- C-N: COC(=O)c1ccc([C]=O)s1 + [NH2]; 97.7
- C-O: [CH3] + NC(=O)c1ccc(C([O])=O)s1; 89.3

## CC1CC(N)CCCN1

- C-H: [CH2]C1CC(N)CCCN1 + [H]; 102.2
- N-H: CC1CC([NH])CCCN1 + [H]; 99.6
- C-H: CC1CC(N)[CH]CCN1 + [H]; 97.1
- C-H: CC1[CH]C(N)CCCN1 + [H]; 96.5
- C-H: CC1CC(N)C[CH]CN1 + [H]; 96.0
- N-H: CC1CC(N)CCC[N]1 + [H]; 93.8
- C-H: CC1CC(N)CC[CH]N1 + [H]; 89.9
- C-H: CC1C[C](N)CCCN1 + [H]; 89.8
- C-H: C[C]1CC(N)CCCN1 + [H]; 89.2
- C-N: CC1C[CH]CCCN1 + [NH2]; 84.7
- C-C: [CH3] + NC1C[CH]NCCC1; 80.5

## CSC1CCNCC1

- C-H: CSC1[CH]CNCC1 + [H]; 99.7
- N-H: CSC1CC[N]CC1 + [H]; 95.0
- C-H: [CH2]SC1CCNCC1 + [H]; 92.8
- C-H: CS[C]1CCNCC1 + [H]; 92.1
- C-H: CSC1C[CH]NCC1 + [H]; 91.3
- C-S: [CH3] + [S]C1CCNCC1; 73.0
- C-S: C[S] + [CH]1CCNCC1; 72.2

## CC(=O)Nc1cccc(CCc2ccccc2)c1

- C-H: CC(=O)Nc1[c]ccc(CCc2ccccc2)c1 + [H]; 113.6
- C-H: CC(=O)Nc1cc[c]c(CCc2ccccc2)c1 + [H]; 113.2
- C-H: CC(=O)Nc1cccc(CCc2cc[c]cc2)c1 + [H]; 112.8
- C-H: CC(=O)Nc1[c]c(CCc2ccccc2)ccc1 + [H]; 112.8
- C-H: CC(=O)Nc1c[c]cc(CCc2ccccc2)c1 + [H]; 112.4
- C-H: CC(=O)Nc1cccc(CCc2c[c]ccc2)c1 + [H]; 112.4
- C-H: CC(=O)Nc1cccc(CCc2[c]cccc2)c1 + [H]; 112.4
- C-N: CC([NH])=O + [c]1cccc(CCc2ccccc2)c1; 110.3
- C-C: CC(=O)Nc1c[c]ccc1 + [CH2]Cc1ccccc1; 104.8
- C-C: [CH2]Cc1cccc(NC(C)=O)c1 + [c]1ccccc1; 104.6
- C-H: [CH2]C(=O)Nc1cccc(CCc2ccccc2)c1 + [H]; 98.6
- N-H: CC(=O)[N]c1cccc(CCc2ccccc2)c1 + [H]; 96.2
- C-H: CC(=O)Nc1cccc(C[CH]c2ccccc2)c1 + [H]; 89.7
- C-H: CC(=O)Nc1cccc([CH]Cc2ccccc2)c1 + [H]; 89.6
- C-C: [CH3] + O=[C]Nc1cccc(CCc2ccccc2)c1; 87.7
- C-N: C[C]=O + [NH]c1cccc(CCc2ccccc2)c1; 83.3
- C-C: [CH2]c1cccc(NC(C)=O)c1 + [CH2]c1ccccc1; 67.1

## CC(=O)Cc1ccc2ccnc(S(N)(=O)=O)c2c1

- C-H: CC(=O)Cc1ccc2[c]cnc(S(N)(=O)=O)c2c1 + [H]; 114.1
- C-H: CC(=O)Cc1[c]c2c(S(N)(=O)=O)nccc2cc1 + [H]; 114.0
- C-H: CC(=O)Cc1[c]cc2ccnc(S(N)(=O)=O)c2c1 + [H]; 113.8
- C-H: CC(=O)Cc1c[c]c2ccnc(S(N)(=O)=O)c2c1 + [H]; 113.6
- C-H: CC(=O)Cc1ccc2c[c]nc(S(N)(=O)=O)c2c1 + [H]; 110.1
- N-H: CC(=O)Cc1ccc2ccnc(S([NH])(=O)=O)c2c1 + [H]; 107.1
- C-C: [CH2]C(C)=O + NS(=O)(=O)c1nccc2cc[c]cc12; 98.6
- C-H: [CH2]C(=O)Cc1ccc2ccnc(S(N)(=O)=O)c2c1 + [H]; 96.2
- C-C: [CH3] + NS(=O)(=O)c1nccc2ccc(C[C]=O)cc12; 85.6
- C-H: CC(=O)[CH]c1ccc2ccnc(S(N)(=O)=O)c2c1 + [H]; 84.1
- N-S: CC(=O)Cc1ccc2ccnc([S](=O)=O)c2c1 + [NH2]; 79.8
- C-S: CC(=O)Cc1ccc2ccn[c]c2c1 + N[S](=O)=O; 78.0
- C-C: C[C]=O + [CH2]c1ccc2ccnc(S(N)(=O)=O)c2c1; 71.1

## CCCN=CCc1ccccc1

- C-H: CCCN=CCc1cc[c]cc1 + [H]; 112.9
- C-H: CCCN=CCc1[c]cccc1 + [H]; 112.6
- C-H: CCCN=CCc1c[c]ccc1 + [H]; 112.5
- C-H: [CH2]CCN=CCc1ccccc1 + [H]; 101.3
- C-H: C[CH]CN=CCc1ccccc1 + [H]; 100.0
- C-H: CCCN=[C]Cc1ccccc1 + [H]; 97.5
- C-C: [CH2]C=NCCC + [c]1ccccc1; 92.0
- C-C: [CH3] + [CH2]CN=CCc1ccccc1; 90.7
- C-H: CC[CH]N=CCc1ccccc1 + [H]; 87.0
- C-H: CCCN=C[CH]c1ccccc1 + [H]; 81.7
- C-C: [CH2]C + [CH2]N=CCc1ccccc1; 78.4
- C-C: [CH]=NCCC + [CH2]c1ccccc1; 78.3
- C-N: [CH2]CC + [N]=CCc1ccccc1; 76.1